## Computed vibrations of C=C[C@H](OC(=O)C[SiH3])[C@H]1CO1, C7H12O3Si (isolated molecules, harmonic)

Vibrational wavenumbers, cm⁻¹: 26, 39, 69, 85, 98, 103, 159, 172, 207, 292, 325, 373, 388, 494, 527, 556, 596, 638, 658, 717, 826, 858, 870, 883, 926, 938, 948, 949, 963, 970, 1011, 1025, 1043, 1097, 1120, 1147, 1152, 1167, 1182, 1190, 1279, 1289, 1298, 1320, 1362, 1451, 1454, 1460, 1534, 1699, 1785, 2261, 2267, 2276, 3077, 3080, 3125, 3138, 3144, 3161, 3174, 3227, 3256
Zero-point energy: 466.0 kJ/mol
Entropy at 298.15 K (vibrations below 60 cm^-1 counted as 60): 475.1 J/(mol K)
Rotational constants (GHz): 1.293, 0.608, 0.492